**Binding of pairs of molecules, computed (isolated molecules, best geometry found, against the relaxed molecules far apart, ±0.4 kJ/mol)**

{"pair": "C#N with C1CO1", "binding_energy_kj_per_mol": 23, "closest_contact": "H···O 1.99 Å"}
{"pair": "C=C(C)[C@@H](C)Cl with Oc1ccccc1", "binding_energy_kj_per_mol": 24, "closest_contact": "Cl···H 2.44 Å"}